**Conformers, computed (gas phase, atoms numbered as in the SMILES, hydrogens last, ±0.4 kJ/mol)**

N#C[C@H]1C[C@H](OCCCC[C@@H]2C[C@H](C(F)(F)F)CN2)[C@H]1SCN

conformer: shape | relative energy (kJ/mol)
1: C4-C5-O6-C7 177°; C5-O6-C7-C8 -177°; O6-C7-C8-C9 64°; C7-C8-C9-C10 -178°; C8-C9-C10-C11 -178° | 0.0
2: C4-C5-O6-C7 -47°; C5-O6-C7-C8 -157°; O6-C7-C8-C9 77°; C7-C8-C9-C10 -68°; C8-C9-C10-C11 -178° | 3.3
3: C4-C5-O6-C7 79°; C5-O6-C7-C8 177°; O6-C7-C8-C9 -177°; C7-C8-C9-C10 -175°; C8-C9-C10-C11 -60°; hydrogen bond N23-H···O6 2.17 Å | 3.8
4: C4-C5-O6-C7 174°; C5-O6-C7-C8 165°; O6-C7-C8-C9 -69°; C7-C8-C9-C10 84°; C8-C9-C10-C11 -175° | 9.7
5: C4-C5-O6-C7 -179°; C5-O6-C7-C8 173°; O6-C7-C8-C9 -68°; C7-C8-C9-C10 140°; C8-C9-C10-C11 -85°; hydrogen bond N19-H···O6 2.17 Å | 13.1

O=C(CCc1ccccc1)OCC1CC1

1: O1-C2-C3-C4 -49°; C2-C3-C4-C5 -63°; C3-C4-C5-C6 -81°; O1-C2-O11-C12 3°; C2-O11-C12-C13 76° | 0.0
2: O1-C2-C3-C4 -42°; C2-C3-C4-C5 -64°; C3-C4-C5-C6 99°; O1-C2-O11-C12 4°; C2-O11-C12-C13 95° | 0.3
3: O1-C2-C3-C4 -137°; C2-C3-C4-C5 57°; C3-C4-C5-C6 -107°; O1-C2-O11-C12 2°; C2-O11-C12-C13 172° | 4.6
4: O1-C2-C3-C4 -3°; C2-C3-C4-C5 179°; C3-C4-C5-C6 -88°; O1-C2-O11-C12 -3°; C2-O11-C12-C13 -94° | 5.0

NN[C@H]1CC[C@]2(C(=O)OCCl)CC[C@H]12

1: H15-N1-N2-C3 86°; N1-N2-C3-C4 73°; C5-C6-C7-O8 128°; C6-C7-O9-C10 -173°; C7-O9-C10-Cl11 84° | 0.0
2: H15-N1-N2-C3 -88°; N1-N2-C3-C4 77°; C5-C6-C7-O8 115°; C6-C7-O9-C10 176°; C7-O9-C10-Cl11 -86° | 0.9
3: H15-N1-N2-C3 87°; N1-N2-C3-C4 73°; C5-C6-C7-O8 130°; C6-C7-O9-C10 178°; C7-O9-C10-Cl11 -84° | 1.4
4: H15-N1-N2-C3 97°; N1-N2-C3-C4 -172°; C5-C6-C7-O8 -118°; C6-C7-O9-C10 176°; C7-O9-C10-Cl11 -159° | 4.4
5: H15-N1-N2-C3 85°; N1-N2-C3-C4 74°; C5-C6-C7-O8 -105°; C6-C7-O9-C10 -178°; C7-O9-C10-Cl11 -173° | 9.2

NN[C@H]1CC[C@]2(C(=O)OCCl)CC[C@@H]12

1: H15-N1-N2-C3 -28°; N1-N2-C3-C4 -177°; C5-C6-C7-O8 174°; C6-C7-O9-C10 177°; C7-O9-C10-Cl11 87° | 0.0
2: H15-N1-N2-C3 -30°; N1-N2-C3-C4 178°; C5-C6-C7-O8 179°; C6-C7-O9-C10 169°; C7-O9-C10-Cl11 -169° | 2.5
3: H15-N1-N2-C3 92°; N1-N2-C3-C4 171°; C5-C6-C7-O8 -8°; C6-C7-O9-C10 179°; C7-O9-C10-Cl11 91° | 4.8
4: H15-N1-N2-C3 90°; N1-N2-C3-C4 68°; C5-C6-C7-O8 -177°; C6-C7-O9-C10 -175°; C7-O9-C10-Cl11 -86° | 5.0
5: H15-N1-N2-C3 157°; N1-N2-C3-C4 175°; C5-C6-C7-O8 -9°; C6-C7-O9-C10 177°; C7-O9-C10-Cl11 -87° | 8.6

CSc1ccc(N(C)C)cn1

1: C1-S2-C3-C4 179°; C5-C6-N7-C8 22° | 0.0
2: C1-S2-C3-C4 180°; C5-C6-N7-C8 50° | 0.1
3: C1-S2-C3-C4 -178°; C5-C6-N7-C8 -138° | 1.9

CO[C@H]1CC[C@H]2[C@H]3SCC[C@H](P(C)C)[C@H]3C[C@@H](F)[C@@H]21

1: C1-O2-C3-C4 173°; C10-C11-P12-C13 62°; C5 on C6 equatorial; S8 on C7 axial; C11 on C15 equatorial; F18 on C17 equatorial; C3 on C19 equatorial; C6 on C7 equatorial; P12 on C11 axial; C16 on C15 axial | 0.0
2: C1-O2-C3-C4 79°; C10-C11-P12-C13 160°; C5 on C6 equatorial; S8 on C7 axial; C11 on C15 equatorial; F18 on C17 equatorial; C3 on C19 equatorial; C6 on C7 equatorial; P12 on C11 axial; C16 on C15 axial | 2.6
3: C1-O2-C3-C4 150°; C10-C11-P12-C13 163°; C5 on C6 equatorial; S8 on C7 axial; C11 on C15 equatorial; F18 on C17 equatorial; C3 on C19 equatorial; C6 on C7 equatorial; P12 on C11 axial; C16 on C15 axial | 4.0
4: C1-O2-C3-C4 173°; C10-C11-P12-C13 157°; C5 on C6 equatorial; S8 on C7 axial; C11 on C15 equatorial; F18 on C17 equatorial; C3 on C19 equatorial; C6 on C7 equatorial; P12 on C11 axial; C16 on C15 axial | 11.5